## Reaction energies, computed (isolated molecules, 298.15 K, ±0.6 kcal/mol)

reaction: type; heat of reaction (kcal/mol)
NC(O)CC(F)F + chlorine, ClCl → NC(O)CC(F)(F)Cl + hydrogen chloride, Cl: chlorination of a saturated carbon; -28.7
NC(O)CC(F)F + methane, C → CCC(F)F + NCO: exchange of groups with methane; 7.0
NC(O)CC(F)F + chlorine, ClCl → NC(O)C(Cl)C(F)F + hydrogen chloride, Cl: chlorination of a saturated carbon; -26.6
NC(O)CC(F)F → NC=CC(F)F + water, O: loss of water; 11.8
NC(O)CC(F)F + methane, C → CC(F)F + CC(N)O: exchange of groups with methane; 2.1
NC(O)CC(F)F → NC(=O)CC(F)F + hydrogen, [H][H]: loss of hydrogen from the alcohol; 2.6
O=[N+]([O-])NCCCS + chlorine, ClCl → O=[N+]([O-])NCC(Cl)CS + hydrogen chloride, Cl: chlorination of a saturated carbon; -30.3
O=[N+]([O-])NCCCS + methane, C → CCCN[N+](=O)[O-] + methanethiol, CS: exchange of groups with methane; 4.0
O=[N+]([O-])NCCCS + methane, C → CCN[N+](=O)[O-] + CCS: exchange of groups with methane; 3.2
O=[N+]([O-])NCCCS + chlorine, ClCl → O=[N+]([O-])NC(Cl)CCS + hydrogen chloride, Cl: chlorination of a saturated carbon; -30.3
C#CCCN(C)N=O + hydrogen, [H][H] → C=CCCN(C)N=O: hydrogenation of the C#C bond to C=C; -40.8
C#CCCN(C)N=O + chlorine, ClCl → C#CC(Cl)CN(C)N=O + hydrogen chloride, Cl: chlorination of a saturated carbon; -26.7
C#CCCN(C)N=O + methane, C → acetylene, C#C + CCCN(C)N=O: exchange of groups with methane; 5.8
C#CCCN(C)N=O + methane, C → propyne, C#CC + CCN(C)N=O: exchange of groups with methane; 1.2
C#CCCN(C)N=O + chlorine, ClCl → C#CCC(Cl)N(C)N=O + hydrogen chloride, Cl: chlorination of a saturated carbon; -30.1
O=C(CC1CO1)NO + methane, C → ethyloxirane, CCC1CO1 + O=CNO: exchange of groups with methane; 10.4
O=C(CC1CO1)NO + water, O → O=C(CC(O)CO)NO: opening of the epoxide with water; -22.8
O=C(CC1CO1)NO + methane, C → CC(=O)NO + methyloxirane, CC1CO1: exchange of groups with methane; 3.1
O=C(CC1CO1)NO + water, O → hydroxylamine, NO + carboxymethyloxirane, O=C(O)CC1CO1: hydrolysis of the C(=O)-N bond; 4.6
O=C(CC1CO1)NO + chlorine, ClCl → O=C(CC1(Cl)CO1)NO + hydrogen chloride, Cl: chlorination of a saturated carbon; -29.7
O=C(CC1CO1)NO + chlorine, ClCl → O=C(CC1OC1Cl)NO + hydrogen chloride, Cl: chlorination of a saturated carbon; -29.1
O=[N+]([O-])CCCO → C=CC[N+](=O)[O-] + water, O: loss of water; 10.8
O=[N+]([O-])CCCO → O=CCC[N+](=O)[O-] + hydrogen, [H][H]: loss of hydrogen from the alcohol; 18.1
O=[N+]([O-])CCCO + chlorine, ClCl → O=[N+]([O-])CC(Cl)CO + hydrogen chloride, Cl: chlorination of a saturated carbon; -28.7
O=[N+]([O-])CCCO + methane, C → CCC[N+](=O)[O-] + methanol, CO: exchange of groups with methane; 5.9
O=[N+]([O-])CCCO + chlorine, ClCl → O=[N+]([O-])CCC(O)Cl + hydrogen chloride, Cl: chlorination of a saturated carbon; -33.0
O=[N+]([O-])CCCO + methane, C → 1-propanol, CCCO + nitromethane, C[N+](=O)[O-]: exchange of groups with methane; 5.6
O=[N+]([O-])CCCO + 3 hydrogen, [H][H] → NCCCO + 2 water, O: reduction of the nitro group with hydrogen; -104.4
COC(=O)C(Cl)Cl + methane, C → methyl acetate, COC(C)=O + dichloromethane, ClCCl: exchange of groups with methane; -2.4
COC(=O)C(Cl)Cl + chlorine, ClCl → O=C(OCCl)C(Cl)Cl + hydrogen chloride, Cl: chlorination of a saturated carbon; -27.1
COC(=O)C(Cl)Cl + chlorine, ClCl → COC(=O)C(Cl)(Cl)Cl + hydrogen chloride, Cl: chlorination of a saturated carbon; -20.8
COC(=O)C(Cl)Cl + methane, C → CC(Cl)Cl + methyl formate, COC=O: exchange of groups with methane; 0.1
COC(=O)C(Cl)Cl + water, O → methanol, CO + O=C(O)C(Cl)Cl: hydrolysis of the C(=O)-O bond; 5.8
COC(=O)C(Cl)Cl + water, O → COC(=O)C(O)Cl + hydrogen chloride, Cl: exchange of chlorine for hydroxyl; -5.4